Calculated isomers of C6H11N (gas phase, 298.15 K, from a machine-learned potential, ±0.7 kJ/mol)

isomer: ΔH relative to the lowest isomer listed (kJ/mol)
- C/C=C/C=N/CC: 0.0
- C/C=C\C=N\CC: 7.9
- C/C=C/C=N\CC: 14.7
- C/C=C\C=N/CC: 23.1